# Acidities of CS(=O)n1cccc1, computed (gas phase, 298.15 K, ±1.9 kJ/mol)

ion formed: atom | deprotonation enthalpy (kJ/mol)
- [CH2-]S(=O)n1cccc1: C | 1498.2